## Conformers of C=C(C)C/C=C\OC(F)(F)F (calculated, gas phase, atoms numbered as in the SMILES, hydrogens last, ±0.004 eV)

{"conformer": "1", "shape": "C1-C2-C4-C5 112°; C2-C4-C5-C6 110°; C5-C6-O7-C8 -177°; C6-O7-C8-F9 -60°", "energy_above_the_lowest_ev": 0.000}
{"conformer": "2", "shape": "C1-C2-C4-C5 -10°; C2-C4-C5-C6 115°; C5-C6-O7-C8 -172°; C6-O7-C8-F9 180°", "energy_above_the_lowest_ev": 0.014}
{"conformer": "3", "shape": "C1-C2-C4-C5 118°; C2-C4-C5-C6 -109°; C5-C6-O7-C8 179°; C6-O7-C8-F9 61°", "energy_above_the_lowest_ev": 0.040}
{"conformer": "4", "shape": "C1-C2-C4-C5 -114°; C2-C4-C5-C6 114°; C5-C6-O7-C8 -168°; C6-O7-C8-F9 -179°", "energy_above_the_lowest_ev": 0.042}